**Reaction thermochemistry, calculated (isolated molecules, 298.15 K, ±0.6 kcal/mol)**

reaction,type,heat of reaction (kcal/mol),ΔG (kcal/mol)
O=c1ccoc(F)c1 + ClCl = O=c1cc(F)oc(Cl)c1 + Cl,chlorination of the aromatic ring,-26.1,-25.7
O=c1ccoc(F)c1 + O[N+](=O)[O-] = O=c1ccoc(F)c1[N+](=O)[O-] + O,nitration of the aromatic ring with nitric acid,-16.7,-15.7
O=c1ccoc(F)c1 + ClCl = O=c1ccoc(F)c1Cl + Cl,chlorination of the aromatic ring,-23.4,-22.9
O=c1ccoc(F)c1 + O[N+](=O)[O-] = O=c1cc(F)occ1[N+](=O)[O-] + O,nitration of the aromatic ring with nitric acid,-19.4,-18.2